Computed reaction enthalpies from bond strengths (isolated molecules, 298.15 K, bond dissociation enthalpies in kJ/mol, ±2 kJ/mol)

CSc1occc1Br + ClCl (chlorine) -> Cl (hydrogen chloride) + CSc1occ(Cl)c1Br: ΔH -106.6 kJ/mol
  broken: H-C in CSc1occc1Br 506.2, Cl-Cl in ClCl (chlorine) 242.0
  formed: H-Cl in Cl (hydrogen chloride) 431.1, C-Cl in CSc1occ(Cl)c1Br 423.7

C[Si](C)(C)C(=NO)C(CF)(CCl)c1ncncn1 + C (methane) -> CCCl (chloroethane) + C[Si](C)(C)C(=NO)C(CF)c1ncncn1: ΔH 10.5 kJ/mol
  broken: C-C in C[Si](C)(C)C(=NO)C(CF)(CCl)c1ncncn1 310.5, C-H in C (methane) 438.0
  formed: C-C in CCCl (chloroethane) 373.0, C-H in C[Si](C)(C)C(=NO)C(CF)c1ncncn1 365.0